Relaxed molecules, computed positions (Å). Atoms in the order of the SMILES, hydrogens last

CC[C@@H]1CN([N+](=O)[O-])CCO1

Bonds of each atom but hydrogen, with their lengths:
C1: C2 1.521, H12 1.090, H13 1.087, H14 1.089
C2: C1 1.521, C3 1.514, H15 1.091, H16 1.091
C3: C2 1.514, C4 1.520, O11 1.418, H17 1.099
C4: C3 1.520, N5 1.461, H18 1.084, H19 1.095
N5: C4 1.461, N6 1.392, C9 1.459
N6: N5 1.392, O7 1.218, O8 1.220
O7: N6 1.218
O8: N6 1.220
C9: N5 1.459, C10 1.514, H20 1.086, H21 1.095
C10: C9 1.514, O11 1.412, H22 1.086, H23 1.096
O11: C3 1.418, C10 1.412

Double bond: N6=O7

{"atoms": ["C", "C", "C", "C", "N", "N", "O", "O", "C", "C", "O", "H", "H", "H", "H", "H", "H", "H", "H", "H", "H", "H", "H"],
 "positions": [[-1.941, -0.525, -2.464], [-1.755, 0.233, -1.158], [-0.557, -0.257, -0.372], [-0.442, 0.461, 0.963], [0.788, 0.031, 1.623], [0.926, 0.506, 2.924], [-0.096, 0.801, 3.518], [2.056, 0.541, 3.383], [1.994, 0.165, 0.812], [1.748, -0.543, -0.504], [0.603, -0.035, -1.156], [-2.081, -1.59, -2.278], [-1.071, -0.405, -3.104], [-2.816, -0.162, -3.001], [-1.622, 1.298, -1.356], [-2.641, 0.128, -0.53], [-0.651, -1.335, -0.181], [-1.284, 0.209, 1.598], [-0.43, 1.544, 0.8], [2.825, -0.292, 1.341], [2.222, 1.222, 0.638], [2.591, -0.382, -1.17], [1.632, -1.618, -0.327]]}

O[C@@H]1N[C@H]1c1ccc(F)cc1

Bonds of each atom but hydrogen, with their lengths:
O1: C2 1.389, H12 0.959
C2: O1 1.389, N3 1.455, C4 1.471, H13 1.084
N3: C2 1.455, C4 1.484, H14 1.013
C4: C2 1.471, N3 1.484, C5 1.485, H15 1.084
C5: C4 1.485, C6 1.395, C11 1.392
C6: C5 1.395, C7 1.389, H16 1.082
C7: C6 1.389, C8 1.383, H17 1.080
C8: C7 1.383, F9 1.344, C10 1.382
F9: C8 1.344
C10: C8 1.382, C11 1.391, H18 1.079
C11: C5 1.392, C10 1.391, H19 1.080

Aromatic bonds: C5:C6, C5:C11, C6:C7, C7:C8, C8:C10, C10:C11

{"atoms": ["O", "C", "N", "C", "C", "C", "C", "C", "F", "C", "C", "H", "H", "H", "H", "H", "H", "H", "H"],
 "positions": [[2.054, 0.957, 2.729], [1.721, 0.251, 1.58], [2.27, 0.679, 0.302], [0.846, 0.947, 0.624], [-0.182, 0.239, -0.18], [-1.523, 0.602, -0.059], [-2.51, -0.064, -0.775], [-2.13, -1.096, -1.613], [-3.077, -1.746, -2.31], [-0.81, -1.478, -1.762], [0.166, -0.801, -1.038], [2.845, 0.567, 3.106], [1.637, -0.823, 1.702], [2.8, 1.53, 0.45], [0.599, 1.961, 0.917], [-1.8, 1.414, 0.6], [-3.552, 0.206, -0.693], [-0.56, -2.284, -2.435], [1.208, -1.063, -1.149]]}